## Enthalpies of isomers of C13H17FN4O2 (computed, gas phase, 298.15 K, ±0.3 kcal/mol)

{"isomer": "CC(=O)Nc1ccc(C(=O)N[C@]2(F)CCC[C@@H]2N)nc1", "delta_h_relative_to_the_lowest_isomer_listed_kcal_per_mol": 0.0}
{"isomer": "CC(=O)Nc1ccc(C(=O)N[C@]2(F)CCC[C@H]2N)nc1", "delta_h_relative_to_the_lowest_isomer_listed_kcal_per_mol": 0.1}